Bond dissociation enthalpies (calculated, isolated molecules, 298.15 K, some bonds left out, from a machine-learned potential, ±2 kJ/mol)

**N#CCCC(=O)C(=O)O**

bond: radicals formed; bond dissociation enthalpy (kJ/mol)
C-C: [C]#N + [CH2]CC(=O)C(=O)O; 498
C-O: N#CCCC(=O)[C]=O + [OH]; 454
C-H: N#C[CH]CC(=O)C(=O)O + [H]; 391
C-H: N#CC[CH]C(=O)C(=O)O + [H]; 386
C-C: [CH2]CC#N + O=[C]C(=O)O; 366
C-C: N#CCC[C]=O + O=[C]O; 338
C-C: [CH2]C#N + [CH2]C(=O)C(=O)O; 311

**N#Cc1ccc(CC(=O)C(=O)O)cc1**

C-C: [C]#N + O=C(O)C(=O)Cc1cc[c]cc1; 558
C-H: N#Cc1[c]cc(CC(=O)C(=O)O)cc1 + [H]; 480
C-H: N#Cc1c[c]c(CC(=O)C(=O)O)cc1 + [H]; 476
C-O: N#Cc1ccc(CC(=O)[C]=O)cc1 + [OH]; 451
C-C: N#Cc1cc[c]cc1 + [CH2]C(=O)C(=O)O; 398
C-H: N#Cc1ccc([CH]C(=O)C(=O)O)cc1 + [H]; 343
C-C: N#Cc1ccc(C[C]=O)cc1 + O=[C]O; 340
C-C: [CH2]c1ccc(C#N)cc1 + O=[C]C(=O)O; 310

**NCCC(=O)C(=O)O**

C-O: NCCC(=O)[C]=O + [OH]; 449
N-H: [NH]CCC(=O)C(=O)O + [H]; 421
C-H: NC[CH]C(=O)C(=O)O + [H]; 381
C-C: [CH2]CN + O=[C]C(=O)O; 373
C-H: N[CH]CC(=O)C(=O)O + [H]; 367
C-N: [NH2] + [CH2]CC(=O)C(=O)O; 360
C-C: NCC[C]=O + O=[C]O; 339
C-C: [CH2]N + [CH2]C(=O)C(=O)O; 318

**Nc1ccc(CC(=O)C(=O)O)cc1**

C-H: Nc1c[c]c(CC(=O)C(=O)O)cc1 + [H]; 476
C-H: Nc1[c]cc(CC(=O)C(=O)O)cc1 + [H]; 475
C-O: Nc1ccc(CC(=O)[C]=O)cc1 + [OH]; 448
C-N: [NH2] + O=C(O)C(=O)Cc1cc[c]cc1; 438
C-C: Nc1cc[c]cc1 + [CH2]C(=O)C(=O)O; 405
N-H: [NH]c1ccc(CC(=O)C(=O)O)cc1 + [H]; 382
C-C: Nc1ccc(C[C]=O)cc1 + O=[C]O; 342
C-H: Nc1ccc([CH]C(=O)C(=O)O)cc1 + [H]; 324
C-C: [CH2]c1ccc(N)cc1 + O=[C]C(=O)O; 315

**O=C(O)C(=O)CB(O)O**

B-O: O=C(O)C(=O)C[B]O + [OH]; 628
O-H: [O]B(O)CC(=O)C(=O)O + [H]; 488
O-H: [O]C(=O)C(=O)CB(O)O + [H]; 485
C-O: O=[C]C(=O)CB(O)O + [OH]; 453
C-B: [CH2]C(=O)C(=O)O + O[B]O; 424
C-H: O=C(O)C(=O)[CH]B(O)O + [H]; 388
C-C: O=[C]C(=O)O + [CH2]B(O)O; 371
C-C: O=[C]O + O=[C]CB(O)O; 345

**O=C(O)C(=O)CC1CC1**

C-H: O=C(O)C(=O)CC1[CH]C1 + [H]; 456
C-O: O=[C]C(=O)CC1CC1 + [OH]; 449
C-H: O=C(O)C(=O)C[C]1CC1 + [H]; 449
C-C: [CH2]C(=O)C(=O)O + [CH]1CC1; 382
C-C: O=[C]C(=O)O + [CH2]C1CC1; 356
C-H: O=C(O)C(=O)[CH]C1CC1 + [H]; 353
C-C: O=[C]O + O=[C]CC1CC1; 339